Cube of single atoms of C and S, C17S, calculated:

Start (Å):
C -0.06 0.17 -0.04
C 1.43 0.09 -0.05
C 2.57 0.04 0.06
C 2.77 1.17 -0.03
C 2.78 2.41 0.02
C 1.77 2.81 -0.00
C 0.43 2.73 0.05
C -0.12 1.88 -0.05
C 0.05 0.04 1.98
C 1.92 -0.06 2.84
C 2.82 0.41 2.77
C 2.84 1.73 2.80
C 2.39 2.75 2.83
C 1.23 2.68 2.87
C -0.01 2.64 2.73
C 0.07 1.30 2.74
S 2.72 -0.03 1.34
C -0.02 2.87 1.36

Relaxed: C17S
Energy released: 49.3 eV, ±2%


House of single atoms of Cl, Cl16:

Start (Å):
Cl -4.35 -0.02 -0.14
Cl -2.33 -0.01 0.01
Cl -0.25 0.01 0.03
Cl 1.72 0.02 -0.01
Cl 3.80 -0.07 -0.01
Cl 4.32 1.48 0.13
Cl 4.33 3.61 -0.02
Cl 4.32 5.54 0.06
Cl 3.06 6.94 -0.07
Cl 1.64 8.49 -0.07
Cl 0.23 9.98 0.00
Cl -1.17 8.86 -0.01
Cl -2.71 7.39 -0.06
Cl -4.22 6.04 -0.00
Cl -4.24 4.04 -0.04
Cl -4.24 1.97 0.09

Relaxed: 8 Cl2 (chlorine)
Energy released: 1772 kJ/mol, ±2%


Star of single atoms of Si, Si21:

Start (Å):
Si -0.12 7.98 0.06
Si -0.73 5.68 -0.02
Si -1.37 3.53 0.09
Si -2.17 1.29 -0.02
Si -2.80 -0.85 -0.04
Si -3.59 -2.98 0.01
Si -4.24 -5.07 0.03
Si -2.04 -4.49 0.08
Si -0.21 -3.15 0.02
Si 1.61 -1.90 -0.10
Si 3.53 -0.49 0.04
Si 5.14 0.81 -0.03
Si 7.09 2.15 -0.07
Si 3.34 2.46 0.06
Si 1.19 2.49 -0.05
Si -3.42 2.38 -0.04
Si -5.80 2.29 0.09
Si -5.38 0.82 -0.02
Si 2.10 -4.55 0.09
Si 3.95 -5.92 0.03
Si 3.55 -2.92 -0.09

Relaxed: Si21
Energy released: 2981 kJ/mol, ±2%

Relaxed positions (Å):
Si (1.60, 3.86, -0.26); Si (0.19, 5.58, -0.59); Si (-0.70, 3.52, -0.19); Si (-1.56, 0.08, 1.58); Si (-1.08, -1.58, -2.16); Si (-2.24, -3.04, -0.71); Si (-3.91, -4.34, 0.03); Si (-1.84, -4.67, 1.00); Si (-0.09, -3.27, 0.44); Si (0.46, -1.24, 1.47); Si (2.44, -0.73, 2.75); Si (2.17, 1.35, 1.52); Si (3.48, 2.55, -0.07); Si (2.05, 0.95, -1.15); Si (0.21, 1.30, 0.27); Si (-2.36, 2.05, 0.39); Si (-3.80, 1.37, -1.26); Si (-2.32, -0.27, -0.62); Si (1.00, -1.80, -1.00); Si (3.12, -1.14, -1.79); Si (2.82, -0.99, 0.50)